## Calculated bonds broken and formed (isolated molecules, 298.15 K, bond dissociation enthalpies in kJ/mol, ±2 kJ/mol)

CC(=O)CCCC(C)(C)C + Br -> CC(C)(C)CBr + CCC(C)=O
Broken: C-C in CC(=O)CCCC(C)(C)C 372, Br-H in Br 365
Formed: C-Br in CC(C)(C)CBr 303, C-H in CCC(C)=O 425
ΔH = 737 - 728 = 9 kJ/mol